**Computed interaction energies of C=C=CCCCl and CF (fluoromethane), C···C (isolated molecules, molecules kept rigid in the shapes that they have in contact, zero with the same shapes far apart, ±0.4 kJ/mol)**

distance (Å): interaction energy (kJ/mol)
- 3.23: -6.4
- 3.43: -10.5
- 3.63: -11.5
- 3.83: -10.9
- 4.03: -9.7
- 4.33: -7.6
- 4.63: -5.7
- 5.13: -3.5
- 5.63: -2.2
- 6.63: -0.9
- 7.63: -0.5
- 9.63: -0.1